Geometry (computed, isolated molecules, Å, at the energy minimum):

O=C(CCF)OCOc1ccccc1, C10H11FO3:

Rotational constants (GHz): 1.876, 0.278, 0.264

25
O=C(CCF)OCOc1ccccc1 C10H11FO3
O 2.494 0.564 1.412
C 1.441 0.069 1.702
C 0.658 0.359 2.955
C 1.546 0.833 4.076
F 2.324 -0.227 4.517
O 0.777 -0.817 0.918
C 1.369 -1.066 -0.354
O 1.047 -0.080 -1.277
C -0.220 -0.084 -1.807
C -0.404 0.751 -2.906
C -1.647 0.822 -3.515
C -2.711 0.060 -3.036
C -2.517 -0.765 -1.939
C -1.275 -0.841 -1.309
H -0.064 1.141 2.705
H 0.093 -0.522 3.252
H 0.953 1.180 4.920
H 2.217 1.620 3.739
H 2.449 -1.055 -0.261
H 0.990 -2.039 -0.659
H 0.436 1.327 -3.265
H -1.785 1.470 -4.368
H -3.679 0.115 -3.512
H -3.338 -1.353 -1.551
H -1.154 -1.461 -0.434

CC(=O)NCCS, C4H9NOS:

Rotational constants (GHz): 4.074, 1.117, 1.008

16
CC(=O)NCCS C4H9NOS
C -1.495 2.001 0.703
C -1.258 0.608 0.178
O -2.030 -0.310 0.397
N -0.127 0.442 -0.562
C 0.295 -0.880 -0.963
C 1.015 -1.630 0.148
S 2.534 -0.809 0.702
H -2.537 2.262 0.538
H -0.852 2.745 0.237
H -1.317 2.000 1.777
H 0.565 1.170 -0.537
H -0.599 -1.435 -1.245
H 0.938 -0.788 -1.838
H 0.373 -1.678 1.025
H 1.244 -2.649 -0.158
H 3.251 -1.048 -0.402

Fc1ccc(C/N=C/Oc2ccccc2)cc1, C14H12FNO:

Rotational constants (GHz): 0.961, 0.216, 0.185

29
Fc1ccc(C/N=C/Oc2ccccc2)cc1 C14H12FNO
F 4.560 -1.261 -2.741
C 3.792 -1.028 -1.663
C 2.455 -1.382 -1.707
C 1.663 -1.132 -0.594
C 2.203 -0.535 0.546
C 1.341 -0.281 1.759
N 0.010 0.142 1.361
C -0.364 1.274 1.759
O -1.559 1.827 1.454
C -2.382 1.146 0.563
C -3.635 0.768 1.012
C -4.517 0.158 0.125
C -4.137 -0.070 -1.192
C -2.873 0.321 -1.626
C -1.987 0.935 -0.751
C 3.551 -0.189 0.552
C 4.360 -0.434 -0.553
H 2.052 -1.839 -2.598
H 0.612 -1.385 -0.608
H 1.836 0.449 2.410
H 1.236 -1.207 2.328
H 0.204 1.949 2.397
H -3.908 0.956 2.040
H -5.498 -0.139 0.467
H -4.821 -0.547 -1.878
H -2.576 0.149 -2.650
H -1.002 1.238 -1.073
H 3.979 0.285 1.426
H 5.406 -0.166 -0.563

Fc1ccc(C/N=C\Oc2ccccc2)cc1, C14H12FNO:

Rotational constants (GHz): 0.793, 0.252, 0.213

29
Fc1ccc(C/N=C\Oc2ccccc2)cc1 C14H12FNO
F -1.167 -3.493 -3.363
C -1.443 -2.356 -2.701
C -1.761 -1.222 -3.427
C -2.047 -0.052 -2.734
C -2.015 -0.017 -1.340
C -2.290 1.272 -0.609
N -1.150 2.186 -0.733
C -0.177 2.008 0.044
O -0.158 1.064 1.036
C 1.075 0.746 1.569
C 2.185 0.549 0.758
C 3.396 0.196 1.345
C 3.488 0.026 2.721
C 2.361 0.209 3.517
C 1.149 0.574 2.945
C -1.688 -1.179 -0.644
C -1.401 -2.362 -1.320
H -1.785 -1.266 -4.505
H -2.296 0.846 -3.282
H -3.148 1.772 -1.054
H -2.521 1.061 0.436
H 0.714 2.625 -0.008
H 2.098 0.650 -0.315
H 4.264 0.042 0.720
H 4.431 -0.252 3.171
H 2.426 0.073 4.587
H 0.264 0.730 3.544
H -1.653 -1.160 0.436
H -1.151 -3.271 -0.794